## Computed geometry and vibrations (isolated molecules, Å, at the energy minimum)

### O=[N+]([O-])[C@@H]1SCC[C@@H]2C[C@H](Cc3nnsn3)SC[C@@]21F, C10H13FN4O2S3

Frequencies (harmonic, cm-1): 10, 35, 48, 55, 87, 112, 140, 153, 173, 200, 209, 238, 246, 280, 286, 333, 340, 358, 361, 383, 428, 475, 480, 500, 550, 561, 612, 625, 641, 672, 683, 692, 749, 767, 779, 786, 838, 845, 870, 877, 898, 906, 915, 930, 986, 989, 1031, 1042, 1043, 1075, 1088, 1102, 1132, 1143, 1182, 1204, 1207, 1248, 1252, 1258, 1276, 1280, 1300, 1309, 1312, 1324, 1331, 1340, 1378, 1387, 1398, 1403, 1408, 1450, 1475, 1485, 1492, 1495, 1512, 1613, 3038, 3041, 3048, 3049, 3061, 3068, 3079, 3108, 3112, 3121, 3125, 3127, 3137
Zero-point energy: 6.645 eV
Entropy at 298.15 K (vibrations below 60 cm^-1 counted as 60): 570.2 J/(mol K)
Rotational constants (GHz): 0.482, 0.220, 0.185

33
C10H13FN4O2S3
H -0.5056 2.9896 -1.4779
H -0.8287 1.4040 -2.1716
C -1.0080 2.0360 -1.3034
C -1.3092 0.3859 0.6548
S -3.4489 0.7353 -1.1338
S 1.5498 -3.8034 -0.3503
N -1.6507 -1.3488 -1.1350
C 0.9806 0.8104 -0.3591
C -0.5264 -0.6245 1.4871
H 0.8702 -0.1216 -0.9130
H -2.8875 2.8190 -2.0264
C 2.5371 -1.8166 0.4502
H 2.3112 1.5386 1.1613
C -2.3482 -0.3425 -0.2254
H -1.1873 -1.0301 2.2519
N 1.8874 -2.2465 -0.6188
H -2.7258 2.8483 -0.2639
H -0.2713 2.1828 0.7013
F -2.1122 1.1084 1.5405
N 2.7590 -2.7375 1.4427
C -2.4982 2.2805 -1.1643
H -0.1809 -1.4541 0.8739
S 0.8650 0.1309 2.3425
C -0.3954 1.4009 -0.0528
O -1.6927 -2.5149 -0.7656
H 3.5310 -0.0956 -0.2849
C 1.8556 0.5883 0.8790
C 2.9979 -0.4057 0.6162
O -1.0898 -0.9520 -2.1383
H 3.6945 -0.3880 1.4519
H -2.9505 -0.9754 0.4208
H 1.5119 1.4934 -1.0264
N 2.2660 -3.8951 1.1372

### O=[N+]([O-])[C@@H]1SCC[C@@H]2C[C@H](Cc3nnsn3)SC[C@]21F, C10H13FN4O2S3

Frequencies (harmonic, cm-1): 18, 25, 37, 55, 77, 88, 119, 134, 161, 184, 212, 223, 246, 269, 281, 304, 323, 331, 362, 393, 411, 420, 475, 530, 556, 567, 610, 616, 677, 683, 698, 722, 742, 776, 800, 824, 833, 851, 868, 871, 888, 909, 926, 949, 987, 1002, 1019, 1044, 1068, 1082, 1106, 1118, 1131, 1136, 1151, 1186, 1222, 1234, 1243, 1256, 1277, 1289, 1302, 1319, 1324, 1334, 1344, 1360, 1361, 1388, 1397, 1401, 1403, 1450, 1472, 1475, 1479, 1487, 1510, 1614, 3000, 3019, 3036, 3037, 3040, 3055, 3058, 3077, 3092, 3103, 3113, 3121, 3123
Zero-point energy: 6.626 eV
Entropy at 298.15 K (vibrations below 60 cm^-1 counted as 60): 582.0 J/(mol K)
Rotational constants (GHz): 0.593, 0.132, 0.117

33
C10H13FN4O2S3
H -3.0987 -0.3493 0.7611
N 2.5224 3.7975 -0.6347
N 2.5389 3.3954 -3.0451
N 1.3774 3.1774 -2.5201
F -0.9147 -0.7440 2.1106
N -2.7441 -2.8080 1.0734
S -0.2121 -3.6019 1.3969
C -0.3263 1.7355 -0.4523
C -2.1808 -0.1360 0.2160
C 0.6775 0.7847 0.1779
H 1.5984 -1.3135 1.6599
C -1.0420 -0.9953 0.7589
O -3.6467 -2.7402 0.2499
C -1.3647 -2.4919 0.5697
H 1.6475 0.9105 -0.3128
H 0.3230 3.4721 0.6610
H -0.6506 3.8390 -0.7686
H 0.1517 -0.9287 -0.9943
O -2.8743 -3.0811 2.2514
H -1.4069 -2.7046 -0.4968
S 3.5830 3.8754 -1.8539
C 0.2965 -0.6912 0.0672
H 1.0974 -3.3174 -0.6008
C 0.1342 3.1918 -0.3741
C 1.2192 -3.0409 0.4486
C 1.4426 -1.5475 0.6056
S -1.9148 1.6331 0.4041
H -0.4818 1.4749 -1.5026
H 0.8083 1.0490 1.2300
H 2.0616 -3.6046 0.8461
H 2.3518 -1.2674 0.0682
C 1.3794 3.4085 -1.1668
H -2.3523 -0.3813 -0.8332

### O=[N+]([O-])[C@@H]1SCC[C@@H]2NCC[C@@]21[N+](=O)[O-], C7H11N3O4S

Frequencies (harmonic, cm-1): 34, 73, 93, 115, 158, 162, 184, 217, 267, 282, 302, 336, 360, 421, 440, 478, 499, 544, 664, 685, 703, 709, 751, 773, 808, 809, 847, 859, 888, 914, 946, 961, 972, 994, 1045, 1073, 1099, 1120, 1147, 1172, 1215, 1220, 1247, 1268, 1274, 1305, 1320, 1328, 1339, 1351, 1375, 1388, 1397, 1408, 1472, 1478, 1483, 1490, 1522, 1609, 1615, 3047, 3053, 3068, 3076, 3081, 3104, 3105, 3116, 3130, 3150, 3539
Zero-point energy: 5.485 eV
Entropy at 298.15 K (vibrations below 60 cm^-1 counted as 60): 473.8 J/(mol K)
Rotational constants (GHz): 0.713, 0.632, 0.441

26
C7H11N3O4S
H -1.3761 -2.3469 -0.0808
H 1.7260 0.1834 2.4038
C -0.4284 0.0445 -1.4891
H -1.2448 0.5272 -2.0177
O 0.2935 3.5340 -0.6919
N -0.4971 2.7153 -0.2615
H 0.5126 0.4869 -1.8172
O -2.8340 -0.1853 -0.3607
C -0.4216 -1.4919 -1.6683
O -1.7069 2.7410 -0.4128
N -2.0098 0.1974 0.4487
H 0.4679 -1.8084 -2.2104
N -0.4267 -2.0952 -0.3211
H -0.3275 1.7268 1.5603
C 0.0478 -1.0675 0.5939
O -2.2426 0.4589 1.6185
H 3.2173 0.0462 1.4786
C 2.1342 0.1123 1.3939
C 0.0441 1.5557 0.5513
C -0.5423 0.2542 0.0118
H 1.9734 -1.0885 -0.3716
S 1.8422 1.6567 0.5020
H -0.3423 -1.2364 1.5980
C 1.5687 -1.0755 0.6414
H -1.2918 -1.8356 -2.2200
H 1.8643 -2.0093 1.1207